**Calculated conformers of O=C(C/C=N\O)NC1CC1 (gas phase, atoms numbered as in the SMILES, hydrogens last, ±0.004 eV)**

conformer	shape	ΔE (eV)
1	O1-C2-C3-C4 107°; C2-C3-C4-N5 89°; C4-N5-O6-H14 176°; O1-C2-N7-C8 -6°; C2-N7-C8-C9 78°; hydrogen bond N7-H···O6 2.12 Å	0.000
2	O1-C2-C3-C4 116°; C2-C3-C4-N5 89°; C4-N5-O6-H14 176°; O1-C2-N7-C8 0°; C2-N7-C8-C9 -141°; hydrogen bond N7-H···O6 2.12 Å	0.000
3	O1-C2-C3-C4 -27°; C2-C3-C4-N5 -174°; C4-N5-O6-H14 -180°; O1-C2-N7-C8 -6°; C2-N7-C8-C9 143°	0.056
4	O1-C2-C3-C4 2°; C2-C3-C4-N5 179°; C4-N5-O6-H14 180°; O1-C2-N7-C8 173°; C2-N7-C8-C9 79°	0.069